Computed bond lengths and angles of FC(F)c1ccc(O[C@H]2CC[C@@H]3C[C@@H]32)cc1 (gas phase, atoms numbered as in the SMILES, hydrogens last):

bond: length (Å)
- F1-C2: 1.362
- C2-F3: 1.365
- C2-C4: 1.490
- C4:C5: 1.392
- C5:C6: 1.384
- C6:C7: 1.396
- C7-O8: 1.355
- O8-C9: 1.432
- C9-C10: 1.534
- C10-C11: 1.537
- C11-C12: 1.513
- C12-C13: 1.502
- C13-C14: 1.504
- C7:C15: 1.397
- C15:C16: 1.390
- C16:C4: 1.389
- C14-C9: 1.504
- C14-C12: 1.508
- C2-H17: 1.089
- C5-H18: 1.082
- C6-H19: 1.080
- C9-H20: 1.092
- C10-H21: 1.090
- C10-H22: 1.088
- C11-H23: 1.090
- C11-H24: 1.090
- C12-H25: 1.079
- C13-H26: 1.079
- C13-H27: 1.081
- C14-H28: 1.079
- C15-H29: 1.078
- C16-H30: 1.081

angle: value (degrees)
- F1-C2-F3: 105.9
- F1-C2-C4: 111.1
- F3-C2-C4: 110.9
- C2-C4-C5: 120.0
- C2-C4-C16: 120.6
- C5-C4-C16: 119.3
- C4-C5-C6: 120.5
- C5-C6-C7: 120.0
- C6-C7-O8: 115.3
- C6-C7-C15: 119.8
- O8-C7-C15: 124.9
- C7-O8-C9: 118.6
- O8-C9-C10: 111.2
- O8-C9-C14: 105.3